Bonds broken and formed, computed (isolated molecules, 298.15 K, bond dissociation enthalpies in kJ/mol, ±2 kJ/mol):

C=CCC(CC=C)=NO + hydrogen ([H][H]) → C=CCC(C)=NO + ethylene (C=C): ΔH -34 kJ/mol
  broken: C-C in C=CCC(CC=C)=NO 368, H-H in hydrogen ([H][H]) 435
  formed: C-H in C=CCC(C)=NO 375, C-H in ethylene (C=C) 462

CS(=O)(=O)C1COC1=O + hydrogen peroxide (OO) → CS(=O)(=O)O + O=C1OCC1O: ΔH -268 kJ/mol
  broken: S-C in CS(=O)(=O)C1COC1=O 286, O-O in hydrogen peroxide (OO) 210
  formed: S-O in CS(=O)(=O)O 378, C-O in O=C1OCC1O 386

isopropenylcyclopentane (C=C(C)C1CCCC1) + bromine (BrBr) → bromocyclopentane (BrC1CCCC1) + C=C(C)Br: ΔH -34 kJ/mol
  broken: C-C in isopropenylcyclopentane (C=C(C)C1CCCC1) 395, Br-Br in bromine (BrBr) 192
  formed: C-Br in bromocyclopentane (BrC1CCCC1) 290, C-Br in C=C(C)Br 331

O=C[SiH2]C[N+](=O)[O-] + methane (C) → acetaldehyde (CC=O) + O=[N+]([O-])C[SiH3]: ΔH -4 kJ/mol
  broken: C-Si in O=C[SiH2]C[N+](=O)[O-] 299, C-H in methane (C) 438
  formed: C-C in acetaldehyde (CC=O) 353, Si-H in O=[N+]([O-])C[SiH3] 388

Nc1ccc(S)[nH]1 + chlorine (ClCl) → NCl + Sc1ccc(Cl)[nH]1: ΔH 16 kJ/mol
  broken: N-C in Nc1ccc(S)[nH]1 453, Cl-Cl in chlorine (ClCl) 242
  formed: N-Cl in NCl 256, C-Cl in Sc1ccc(Cl)[nH]1 423

C=CCOC=CSC + methane (C) → ethane (CC) + C=CCOC=CS: ΔH 2 kJ/mol
  broken: C-S in C=CCOC=CSC 261, C-H in methane (C) 438
  formed: C-C in ethane (CC) 377, S-H in C=CCOC=CS 320

O=[N+]([O-])c1csc(O)n1 + methane (C) → methanol (CO) + O=[N+]([O-])c1cscn1: ΔH 63 kJ/mol
  broken: O-C in O=[N+]([O-])c1csc(O)n1 481, C-H in methane (C) 438
  formed: O-C in methanol (CO) 384, C-H in O=[N+]([O-])c1cscn1 472